**Calculated vibrations (gas phase, harmonic)**

O=[N+]([O-])c1ccnnc1, C4H3N3O2

Vibrational wavenumbers, cm⁻¹: 50, 164, 244, 380, 392, 421, 521, 660, 718, 728, 758, 873, 887, 959, 1003, 1007, 1065, 1104, 1156, 1170, 1299, 1379, 1389, 1474, 1589, 1604, 1651, 3208, 3232, 3238
Zero-point energy: 205.3 kJ/mol
Entropy at 298.15 K (vibrations below 60 cm^-1 counted as 60): 348.2 J/(mol K)
Rotational constants (GHz): 4.219, 1.302, 0.995

O=[N+]([O-])c1ccnnc1Cc1ccccc1, C11H9N3O2

Vibrational wavenumbers, cm⁻¹: 20, 36, 57, 79, 118, 177, 215, 268, 286, 372, 381, 405, 411, 462, 479, 572, 605, 628, 642, 686, 712, 734, 759, 779, 830, 846, 862, 881, 898, 927, 949, 991, 992, 1008, 1019, 1050, 1053, 1098, 1114, 1139, 1173, 1180, 1202, 1216, 1224, 1266, 1317, 1342, 1369, 1388, 1397, 1464, 1480, 1490, 1533, 1582, 1595, 1634, 1643, 1653, 3080, 3141, 3170, 3182, 3190, 3199, 3206, 3209, 3228
Zero-point energy: 492.2 kJ/mol
Entropy at 298.15 K (vibrations below 60 cm^-1 counted as 60): 471.9 J/(mol K)
Rotational constants (GHz): 0.889, 0.429, 0.352

O=[N+]([O-])c1ccnnc1NO, C4H4N4O3

Vibrational wavenumbers, cm⁻¹: 60, 125, 163, 221, 265, 288, 382, 408, 413, 452, 490, 578, 583, 662, 727, 734, 783, 855, 868, 906, 986, 1068, 1089, 1114, 1183, 1220, 1276, 1359, 1383, 1425, 1498, 1554, 1579, 1602, 1668, 3222, 3235, 3562, 3639
Zero-point energy: 261.0 kJ/mol
Entropy at 298.15 K (vibrations below 60 cm^-1 counted as 60): 391.2 J/(mol K)
Rotational constants (GHz): 1.542, 1.164, 0.664

O=[N+]([O-])c1ccoc1/N=C\[C@H]1CCCCc2nncnc21, C13H13N5O3

Vibrational wavenumbers, cm⁻¹: 30, 32, 40, 69, 90, 106, 116, 146, 183, 211, 232, 255, 280, 307, 326, 352, 357, 429, 433, 467, 481, 514, 540, 575, 602, 613, 630, 652, 676, 731, 750, 771, 792, 816, 832, 835, 843, 863, 874, 903, 931, 946, 965, 975, 1000, 1036, 1050, 1063, 1092, 1100, 1113, 1125, 1152, 1169, 1178, 1186, 1242, 1247, 1257, 1271, 1284, 1298, 1309, 1332, 1355, 1379, 1384, 1388, 1401, 1407, 1422, 1458, 1462, 1484, 1491, 1494, 1502, 1555, 1570, 1574, 1594, 1611, 1730, 3019, 3026, 3030, 3035, 3064, 3074, 3081, 3086, 3114, 3158, 3209, 3284, 3305
Zero-point energy: 686.7 kJ/mol
Entropy at 298.15 K (vibrations below 60 cm^-1 counted as 60): 553.0 J/(mol K)
Rotational constants (GHz): 0.515, 0.239, 0.212